Vibrations, calculated (isolated molecules, harmonic)

**C(=C\[C@H]1CCCCCS1)/[C@H]1Cc2occc2N1, C14H19NOS**

Vibrational wavenumbers, cm⁻¹: 22, 36, 42, 67, 103, 136, 175, 196, 225, 244, 268, 291, 306, 322, 345, 384, 437, 467, 490, 501, 541, 602, 617, 656, 668, 697, 723, 729, 758, 781, 829, 834, 844, 851, 865, 880, 897, 921, 968, 981, 989, 999, 1017, 1034, 1049, 1057, 1084, 1103, 1127, 1135, 1148, 1156, 1180, 1194, 1209, 1221, 1242, 1258, 1277, 1289, 1295, 1303, 1320, 1323, 1331, 1335, 1347, 1375, 1392, 1392, 1398, 1404, 1406, 1466, 1482, 1490, 1495, 1497, 1508, 1510, 1516, 1673, 1710, 3003, 3013, 3017, 3024, 3025, 3030, 3037, 3048, 3064, 3073, 3078, 3082, 3102, 3107, 3140, 3170, 3263, 3288, 3546
Zero-point energy: 193.8 kcal/mol
Entropy at 298.15 K (vibrations below 60 cm^-1 counted as 60): 526.2 J/(mol K)
Rotational constants (GHz): 1.168, 0.148, 0.147

**C(=C\[C@@H]1CCCCCS1)/[C@H]1Cc2occc2N1, C14H19NOS**

Vibrational wavenumbers, cm⁻¹: 23, 40, 46, 92, 101, 147, 181, 199, 218, 245, 254, 303, 313, 320, 334, 373, 438, 477, 491, 503, 568, 603, 653, 667, 676, 702, 724, 730, 746, 759, 793, 833, 846, 862, 871, 884, 900, 920, 953, 975, 979, 1007, 1017, 1033, 1050, 1054, 1085, 1113, 1126, 1142, 1148, 1165, 1178, 1189, 1203, 1216, 1241, 1252, 1276, 1291, 1297, 1312, 1320, 1328, 1328, 1339, 1348, 1376, 1384, 1391, 1400, 1401, 1404, 1470, 1484, 1491, 1495, 1502, 1503, 1508, 1517, 1673, 1711, 3006, 3020, 3021, 3021, 3030, 3037, 3039, 3051, 3068, 3071, 3080, 3085, 3106, 3108, 3135, 3168, 3263, 3289, 3540
Zero-point energy: 193.9 kcal/mol
Entropy at 298.15 K (vibrations below 60 cm^-1 counted as 60): 522.3 J/(mol K)
Rotational constants (GHz): 1.054, 0.169, 0.164